## Enthalpies of homolysis (computed, isolated molecules, 298.15 K, some bonds left out, ±0.03 eV)

### CN(C)c1c[nH]c2cc(O)ccc12

bond	radicals formed	enthalpy of homolysis (eV)
C-N	[CH3] (methyl radical) + C[N]c1c[nH]c2cc(O)ccc12	2.780
N-H	CN(C)C1=C[N]c2cc(O)ccc21 + [H] (hydrogen atom)	3.462
O-H	CN(C)c1c[nH]c2cc([O])ccc12 + [H] (hydrogen atom)	3.558
C-H	[CH2]N(C)c1c[nH]c2cc(O)ccc12 + [H] (hydrogen atom)	3.989
C-N	C[N]C + Oc1ccc2[c]c[nH]c2c1	4.318
C-H	CN(C)c1[c][nH]c2cc(O)ccc12 + [H] (hydrogen atom)	4.741
C-O	CN(C)c1c[nH]c2c[c]ccc12 + [OH] (hydroxyl radical)	4.809
C-H	CN(C)c1c[nH]c2cc(O)c[c]c12 + [H] (hydrogen atom)	4.878
C-H	CN(C)c1c[nH]c2cc(O)[c]cc12 + [H] (hydrogen atom)	4.923
C-H	CN(C)c1c[nH]c2[c]c(O)ccc12 + [H] (hydrogen atom)	4.969

### CN(C)c1c[nH]c2cc(S(C)(=O)=O)ccc12

bond	radicals formed	enthalpy of homolysis (eV)
C-N	[CH3] (methyl radical) + C[N]c1c[nH]c2cc(S(C)(=O)=O)ccc12	2.846
C-S	CN(C)c1c[nH]c2cc([S](=O)=O)ccc12 + [CH3] (methyl radical)	3.098
N-H	CN(C)C1=C[N]c2cc(S(C)(=O)=O)ccc21 + [H] (hydrogen atom)	3.518
C-S	CN(C)c1c[nH]c2c[c]ccc12 + C[S](=O)=O	3.691
C-H	[CH2]N(C)c1c[nH]c2cc(S(C)(=O)=O)ccc12 + [H] (hydrogen atom)	4.003
C-N	C[N]C + CS(=O)(=O)c1ccc2[c]c[nH]c2c1	4.341
C-H	[CH2]S(=O)(=O)c1ccc2c(N(C)C)c[nH]c2c1 + [H] (hydrogen atom)	4.510
C-H	CN(C)c1[c][nH]c2cc(S(C)(=O)=O)ccc12 + [H] (hydrogen atom)	4.795
C-H	CN(C)c1c[nH]c2cc(S(C)(=O)=O)c[c]c12 + [H] (hydrogen atom)	4.891
C-H	CN(C)c1c[nH]c2cc(S(C)(=O)=O)[c]cc12 + [H] (hydrogen atom)	4.969
C-H	CN(C)c1c[nH]c2[c]c(S(C)(=O)=O)ccc12 + [H] (hydrogen atom)	5.006

### CN(C)c1c[nH]c2cc([N+](=O)[O-])ccc12

bond	radicals formed	enthalpy of homolysis (eV)
C-N	[CH3] (methyl radical) + C[N]c1c[nH]c2cc([N+](=O)[O-])ccc12	2.853
C-N	CN(C)c1c[nH]c2c[c]ccc12 + O=[N+][O-]	3.280
N-H	CN(C)C1=C[N]c2cc([N+](=O)[O-])ccc21 + [H] (hydrogen atom)	3.506
C-H	[CH2]N(C)c1c[nH]c2cc([N+](=O)[O-])ccc12 + [H] (hydrogen atom)	4.005
C-N	C[N]C + O=[N+]([O-])c1ccc2[c]c[nH]c2c1	4.345
C-H	CN(C)c1[c][nH]c2cc([N+](=O)[O-])ccc12 + [H] (hydrogen atom)	4.785
C-H	CN(C)c1c[nH]c2cc([N+](=O)[O-])c[c]c12 + [H] (hydrogen atom)	4.903
C-H	CN(C)c1c[nH]c2cc([N+](=O)[O-])[c]cc12 + [H] (hydrogen atom)	5.015
C-H	CN(C)c1c[nH]c2[c]c([N+](=O)[O-])ccc12 + [H] (hydrogen atom)	5.040

### CN(C)c1ccc2c(Br)c[nH]c2c1

bond	radicals formed	enthalpy of homolysis (eV)
C-N	[CH3] (methyl radical) + C[N]c1ccc2c(Br)c[nH]c2c1	2.923
N-H	CN(C)c1ccc2c(c1)[N]C=C2Br + [H] (hydrogen atom)	3.653
C-Br	CN(C)c1ccc2[c]c[nH]c2c1 + [Br] (bromine atom)	3.811
C-H	[CH2]N(C)c1ccc2c(Br)c[nH]c2c1 + [H] (hydrogen atom)	3.895
C-N	C[N]C + Brc1c[nH]c2c[c]ccc12	4.076
C-H	CN(C)c1[c]cc2c(Br)c[nH]c2c1 + [H] (hydrogen atom)	4.836
C-H	CN(C)c1[c]c2[nH]cc(Br)c2cc1 + [H] (hydrogen atom)	4.893
C-H	CN(C)c1c[c]c2c(Br)c[nH]c2c1 + [H] (hydrogen atom)	4.929
C-H	CN(C)c1ccc2c(Br)[c][nH]c2c1 + [H] (hydrogen atom)	5.226

### CN(C)c1ccc2c(C#N)c[nH]c2c1

bond	radicals formed	enthalpy of homolysis (eV)
C-N	[CH3] (methyl radical) + C[N]c1ccc2c(C#N)c[nH]c2c1	2.966
N-H	CN(C)c1ccc2c(c1)[N]C=C2C#N + [H] (hydrogen atom)	3.728
C-H	[CH2]N(C)c1ccc2c(C#N)c[nH]c2c1 + [H] (hydrogen atom)	3.898
C-N	C[N]C + N#Cc1c[nH]c2c[c]ccc12	4.095
C-H	CN(C)c1[c]cc2c(C#N)c[nH]c2c1 + [H] (hydrogen atom)	4.834
C-H	CN(C)c1[c]c2[nH]cc(C#N)c2cc1 + [H] (hydrogen atom)	4.904
C-H	CN(C)c1c[c]c2c(C#N)c[nH]c2c1 + [H] (hydrogen atom)	4.943
C-H	CN(C)c1ccc2c(C#N)[c][nH]c2c1 + [H] (hydrogen atom)	5.231
C-C	CN(C)c1ccc2[c]c[nH]c2c1 + [C]#N	6.220

### CN(C)c1ccc2c(C(=O)O)c[nH]c2c1

bond	radicals formed	enthalpy of homolysis (eV)
C-N	[CH3] (methyl radical) + C[N]c1ccc2c(C(=O)O)c[nH]c2c1	2.938
N-H	CN(C)c1ccc2c(c1)[N]C=C2C(=O)O + [H] (hydrogen atom)	3.781
C-H	[CH2]N(C)c1ccc2c(C(=O)O)c[nH]c2c1 + [H] (hydrogen atom)	3.906
C-N	C[N]C + O=C(O)c1c[nH]c2c[c]ccc12	4.073
C-O	CN(C)c1ccc2c([C]=O)c[nH]c2c1 + [OH] (hydroxyl radical)	4.711
O-H	CN(C)c1ccc2c(C([O])=O)c[nH]c2c1 + [H] (hydrogen atom)	4.744
C-H	CN(C)c1[c]cc2c(C(=O)O)c[nH]c2c1 + [H] (hydrogen atom)	4.821
C-H	CN(C)c1[c]c2[nH]cc(C(=O)O)c2cc1 + [H] (hydrogen atom)	4.893
C-H	CN(C)c1c[c]c2c(C(=O)O)c[nH]c2c1 + [H] (hydrogen atom)	4.960
C-C	CN(C)c1ccc2[c]c[nH]c2c1 + O=[C]O	5.065
C-H	CN(C)c1ccc2c(C(=O)O)[c][nH]c2c1 + [H] (hydrogen atom)	5.218

### CN(C)c1ccc2c(C(F)(F)F)c[nH]c2c1

bond	radicals formed	enthalpy of homolysis (eV)
C-N	[CH3] (methyl radical) + C[N]c1ccc2c(C(F)(F)F)c[nH]c2c1	2.951
N-H	CN(C)c1ccc2c(c1)[N]C=C2C(F)(F)F + [H] (hydrogen atom)	3.820
C-H	[CH2]N(C)c1ccc2c(C(F)(F)F)c[nH]c2c1 + [H] (hydrogen atom)	3.908
C-N	C[N]C + FC(F)(F)c1c[nH]c2c[c]ccc12	4.081
C-H	CN(C)c1[c]cc2c(C(F)(F)F)c[nH]c2c1 + [H] (hydrogen atom)	4.830
C-H	CN(C)c1[c]c2[nH]cc(C(F)(F)F)c2cc1 + [H] (hydrogen atom)	4.895
C-H	CN(C)c1c[c]c2c(C(F)(F)F)c[nH]c2c1 + [H] (hydrogen atom)	4.932
C-C	CN(C)c1ccc2[c]c[nH]c2c1 + F[C](F)F	5.172
C-H	CN(C)c1ccc2c(C(F)(F)F)[c][nH]c2c1 + [H] (hydrogen atom)	5.236
C-F	CN(C)c1ccc2c([C](F)F)c[nH]c2c1 + [F] (fluorine atom)	5.240

### CN(C)c1ccc2c(C3CC3)c[nH]c2c1

bond	radicals formed	enthalpy of homolysis (eV)
C-N	[CH3] (methyl radical) + C[N]c1ccc2c(C3CC3)c[nH]c2c1	2.895
N-H	CN(C)c1ccc2c(c1)[N]C=C2C1CC1 + [H] (hydrogen atom)	3.660
C-H	[CH2]N(C)c1ccc2c(C3CC3)c[nH]c2c1 + [H] (hydrogen atom)	3.897
C-N	C[N]C + [c]1ccc2c(C3CC3)c[nH]c2c1	4.058
C-H	CN(C)c1ccc2c([C]3CC3)c[nH]c2c1 + [H] (hydrogen atom)	4.215
C-H	CN(C)c1ccc2c(C3[CH]C3)c[nH]c2c1 + [H] (hydrogen atom)	4.715
C-H	CN(C)c1[c]cc2c(C3CC3)c[nH]c2c1 + [H] (hydrogen atom)	4.834
C-H	CN(C)c1c[c]c2c(C3CC3)c[nH]c2c1 + [H] (hydrogen atom)	4.877
C-H	CN(C)c1[c]c2[nH]cc(C3CC3)c2cc1 + [H] (hydrogen atom)	4.888
C-C	CN(C)c1ccc2[c]c[nH]c2c1 + [CH]1CC1	5.170